Bond dissociation enthalpy by substituent (computed, isolated molecules, 298.15 K, from a machine-learned potential, ±2 kJ/mol):

substituent    molecule                     product                               bond dissociation enthalpy (kJ/mol)
bromo          BrCCc1cccc(Cc2ccccc2)c1      BrC[CH]c1cccc(Cc2ccccc2)c1 + [H]      363
H              CCc1cccc(Cc2ccccc2)c1        C[CH]c1cccc(Cc2ccccc2)c1 + [H]        366
chloro         ClCCc1cccc(Cc2ccccc2)c1      ClC[CH]c1cccc(Cc2ccccc2)c1 + [H]      368
dimethylamino  CN(C)CCc1cccc(Cc2ccccc2)c1   CN(C)C[CH]c1cccc(Cc2ccccc2)c1 + [H]   368
mercapto       SCCc1cccc(Cc2ccccc2)c1       SC[CH]c1cccc(Cc2ccccc2)c1 + [H]       369
methyl         CCCc1cccc(Cc2ccccc2)c1       CC[CH]c1cccc(Cc2ccccc2)c1 + [H]       369
ethyl          CCCCc1cccc(Cc2ccccc2)c1      CCC[CH]c1cccc(Cc2ccccc2)c1 + [H]      370
isopropyl      CC(C)CCc1cccc(Cc2ccccc2)c1   CC(C)C[CH]c1cccc(Cc2ccccc2)c1 + [H]   372
methoxy        COCCc1cccc(Cc2ccccc2)c1      COC[CH]c1cccc(Cc2ccccc2)c1 + [H]      373
amino          NCCc1cccc(Cc2ccccc2)c1       NC[CH]c1cccc(Cc2ccccc2)c1 + [H]       376
cyano          N#CCCc1cccc(Cc2ccccc2)c1     N#CC[CH]c1cccc(Cc2ccccc2)c1 + [H]     376
carbamoyl      NC(=O)CCc1cccc(Cc2ccccc2)c1  NC(=O)C[CH]c1cccc(Cc2ccccc2)c1 + [H]  379

substituent     molecule                        product                                bond dissociation enthalpy (kJ/mol)
ethynyl         C#CC(C)(C)CS(C)(=O)=O           C#C[C](C)C + [CH2]S(C)(=O)=O           322
acetyl          CC(=O)C(C)(C)CS(C)(=O)=O        C[C](C)C(C)=O + [CH2]S(C)(=O)=O        340
nitro           CC(C)(CS(C)(=O)=O)[N+](=O)[O-]  C[C](C)[N+](=O)[O-] + [CH2]S(C)(=O)=O  349
methylthio      CSC(C)(C)CS(C)(=O)=O            CS[C](C)C + [CH2]S(C)(=O)=O            350
carbamoyl       CC(C)(CS(C)(=O)=O)C(N)=O        C[C](C)C(N)=O + [CH2]S(C)(=O)=O        355
cyclopropyl     CC(C)(CS(C)(=O)=O)C1CC1         C[C](C)C1CC1 + [CH2]S(C)(=O)=O         362
chloro          CC(C)(Cl)CS(C)(=O)=O            C[C](C)Cl + [CH2]S(C)(=O)=O            366
methoxy         COC(C)(C)CS(C)(=O)=O            CO[C](C)C + [CH2]S(C)(=O)=O            366
methylsulfonyl  CC(C)(CS(C)(=O)=O)S(C)(=O)=O    C[C](C)S(C)(=O)=O + [CH2]S(C)(=O)=O    366
ethyl           CCC(C)(C)CS(C)(=O)=O            CC[C](C)C + [CH2]S(C)(=O)=O            370
benzyl          CC(C)(Cc1ccccc1)CS(C)(=O)=O     C[C](C)Cc1ccccc1 + [CH2]S(C)(=O)=O     376
hydroxymethyl   CC(C)(CO)CS(C)(=O)=O            C[C](C)CO + [CH2]S(C)(=O)=O            388

substituent      molecule               product                         bond dissociation enthalpy (kJ/mol)
chloro           CC(=O)OCCCl            CC([O])=O + [CH2]CCl            367
tert-butyl       CC(=O)OCCC(C)(C)C      CC([O])=O + [CH2]CC(C)(C)C      369
fluoro           CC(=O)OCCF             CC([O])=O + [CH2]CF             371
acetyl           CC(=O)CCOC(C)=O        [CH2]CC(C)=O + CC([O])=O        372
ethyl            CCCCOC(C)=O            [CH2]CCC + CC([O])=O            373
oxiranyl         CC(=O)OCCC1CO1         CC([O])=O + [CH2]CC1CO1         374
ethynyl          C#CCCOC(C)=O           C#CC[CH2] + CC([O])=O           375
allyl            C=CCCCOC(C)=O          [CH2]CCC=C + CC([O])=O          375
amino            CC(=O)OCCN             CC([O])=O + [CH2]CN             376
4-methylphenyl   CC(=O)OCCc1ccc(C)cc1   CC([O])=O + [CH2]Cc1ccc(C)cc1   376
4-methoxyphenyl  COc1ccc(CCOC(C)=O)cc1  [CH2]Cc1ccc(OC)cc1 + CC([O])=O  377
hydroxymethyl    CC(=O)OCCCO            CC([O])=O + [CH2]CCO            387